A distorted molecule, calculated positions (Å), relaxed positions (Å), forces (eV/Å, ±0.009) and work on the way back, half of force times distance (eV). Atoms in the order of the SMILES, hydrogens last

C=C[C@@H](C#CC)C[C@H](C=C)[C@@H]1CO1:

{"atoms": ["C", "C", "C", "C", "C", "C", "C", "C", "C", "C", "C", "C", "O", "H", "H", "H", "H", "H", "H", "H", "H", "H", "H", "H", "H", "H", "H", "H", "H"],
 "positions": [[0.77, 3.601, 0.024], [-0.229, 2.795, 0.168], [-0.343, 1.418, -0.267], [0.828, 0.959, -1.016], [1.765, 0.541, -1.582], [2.974, 0.083, -2.398], [-0.56, 0.426, 0.96], [-0.867, -0.984, 0.563], [-2.177, -1.119, -0.176], [-2.326, -1.532, -1.417], [-0.889, -1.836, 1.795], [0.337, -2.48, 2.285], [-0.662, -3.213, 1.647], [0.796, 4.625, 0.372], [1.669, 3.246, -0.512], [-1.133, 3.187, 0.687], [-1.222, 1.325, -0.92], [2.808, -0.949, -2.728], [3.162, 0.679, -3.212], [3.849, 0.083, -1.718], [0.336, 0.519, 1.578], [-1.443, 0.902, 1.542], [-0.056, -1.319, -0.057], [-3.064, -0.783, 0.411], [-1.395, -1.824, -1.995], [-3.225, -1.6, -1.939], [-1.652, -1.6, 2.545], [0.517, -2.679, 3.355], [1.252, -2.35, 1.759]],
 "relaxed_positions": [[0.804, 3.621, 0.013], [-0.24, 2.816, 0.192], [-0.336, 1.381, -0.256], [0.834, 0.936, -1.015], [1.804, 0.54, -1.615], [2.971, 0.064, -2.353], [-0.571, 0.469, 0.96], [-0.861, -0.986, 0.578], [-2.161, -1.111, -0.157], [-2.277, -1.54, -1.413], [-0.873, -1.833, 1.824], [0.348, -2.469, 2.311], [-0.665, -3.232, 1.646], [0.788, 4.637, 0.382], [1.69, 3.281, -0.506], [-1.117, 3.183, 0.714], [-1.211, 1.29, -0.907], [2.813, -0.952, -2.71], [3.168, 0.7, -3.214], [3.856, 0.067, -1.719], [0.313, 0.51, 1.599], [-1.409, 0.869, 1.537], [-0.054, -1.35, -0.062], [-3.053, -0.824, 0.394], [-1.406, -1.833, -1.983], [-3.24, -1.613, -1.897], [-1.647, -1.596, 2.55], [0.465, -2.685, 3.365], [1.263, -2.338, 1.746]],
 "forces": [[2.94, 1.106, -0.95], [-2.904, 0.642, 1.575], [-0.005, -2.345, -0.148], [-3.119, 1.236, 1.783], [4.538, -1.666, -3.224], [-1.299, -1.409, 3.503], [-1.46, 2.823, 0.16], [-0.554, -0.442, -0.091], [-0.602, 0.932, 1.431], [2.949, -0.601, -0.946], [0.102, 0.349, 0.858], [0.326, 0.49, 1.432], [-0.537, -1.204, -0.591], [-0.218, -0.117, 0.056], [-0.484, 0.297, 0.383], [0.597, -0.372, -0.329], [0.089, -0.049, 0.131], [0.06, 0.258, 0.04], [0.269, 1.497, -1.785], [-0.403, -0.003, -0.518], [-0.093, -0.245, 0.075], [1.316, -0.907, -0.636], [0.374, -0.389, -0.459], [0.595, -0.34, -0.464], [-1.248, 0.322, 0.693], [-1.42, -0.052, -0.511], [0.142, 0.015, -0.281], [-0.481, 0.07, -0.503], [0.531, 0.101, -0.683]],
 "work": [[0.066], [0.042], [0.043], [-0.023], [0.143], [0.094], [0.069], [-0.002], [0.013], [0.073], [0.014], [0.023], [0.013], [0.0], [0.001], [0.001], [0.002], [0.0], [0.018], [-0.001], [0.003], [0.039], [0.008], [0.014], [0.01], [0.0], [0.0], [0.01], [0.008]]}

Sum of the work: 0.679 eV. Energy above the relaxed shape: 0.680 eV